Geometry and vibrations (computed, gas phase, Å, at the energy minimum):

O=C(CCc1ccsc1)Nc1ccccc1, C13H13NOS

29
C13H13NOS
O 1.972 -1.845 0.206
C 1.318 -1.045 0.850
C 0.762 -1.386 2.217
C -0.610 -2.070 2.080
C -1.633 -1.151 1.480
C -2.175 -0.016 2.155
C -3.010 0.723 1.365
S -3.151 0.051 -0.201
C -2.085 -1.228 0.191
N 0.981 0.206 0.406
C 1.140 0.717 -0.895
C 2.126 0.262 -1.771
C 2.227 0.836 -3.034
C 1.367 1.852 -3.434
C 0.388 2.302 -2.554
C 0.273 1.736 -1.293
H 0.670 -0.492 2.836
H 1.466 -2.066 2.690
H -0.499 -2.959 1.460
H -0.937 -2.397 3.067
H -1.961 0.229 3.186
H -3.562 1.610 1.629
H -1.818 -1.961 -0.553
H 0.306 0.694 0.972
H 2.789 -0.529 -1.465
H 2.991 0.480 -3.710
H 1.457 2.287 -4.418
H -0.291 3.088 -2.850
H -0.500 2.073 -0.613

Harmonic vibrations (cm^-1): 16, 35, 40, 44, 75, 104, 180, 186, 275, 322, 332, 356, 400, 414, 471, 514, 533, 554, 571, 625, 650, 662, 673, 702, 704, 744, 767, 792, 837, 843, 849, 875, 898, 913, 921, 925, 976, 982, 1000, 1002, 1017, 1036, 1052, 1098, 1109, 1141, 1173, 1182, 1200, 1207, 1264, 1271, 1282, 1334, 1350, 1357, 1373, 1429, 1445, 1473, 1489, 1496, 1535, 1567, 1583, 1647, 1653, 1756, 3051, 3052, 3104, 3126, 3164, 3185, 3195, 3201, 3209, 3240, 3248, 3251, 3603
Zero-point energy: 6.318 eV
Entropy at 298.15 K (vibrations below 60 cm^-1 counted as 60): 502.9 J/(mol K)
Rotational constants (GHz): 0.687, 0.381, 0.274

C[Si](C)(C)[C@H]1S[C@H]2NCCC[C@@H]2c2n[nH]nc21, C11H20N4SSi

37
C11H20N4SSi
C -1.192 -3.701 -0.918
Si -0.470 -2.812 0.556
C 0.822 -3.881 1.368
C -1.810 -2.335 1.758
C 0.373 -1.218 -0.069
S -0.744 -0.408 -1.253
C 0.080 1.209 -1.342
N -0.535 1.963 -2.412
C 0.132 3.251 -2.604
C 0.014 4.089 -1.341
C 0.599 3.341 -0.148
C -0.063 1.971 -0.027
C 0.507 1.127 1.063
N 0.941 1.595 2.233
N 1.367 0.507 2.854
N 1.254 -0.636 2.195
C 0.702 -0.266 1.036
H -0.425 -3.926 -1.660
H -1.637 -4.646 -0.602
H -1.968 -3.112 -1.407
H 0.374 -4.803 1.745
H 1.289 -3.357 2.200
H 1.604 -4.158 0.658
H -1.388 -1.849 2.638
H -2.361 -3.217 2.090
H -2.519 -1.647 1.296
H 1.289 -1.501 -0.596
H 1.152 1.016 -1.517
H -0.496 1.422 -3.267
H -0.341 3.755 -3.446
H 1.198 3.121 -2.846
H -1.041 4.303 -1.159
H 0.527 5.040 -1.485
H 1.676 3.206 -0.284
H 0.464 3.900 0.777
H -1.136 2.109 0.137
H 1.760 0.547 3.775

Harmonic vibrations (cm^-1): 30, 43, 90, 92, 119, 144, 154, 158, 162, 169, 186, 203, 215, 224, 238, 259, 288, 333, 365, 375, 385, 418, 468, 493, 510, 530, 600, 647, 684, 701, 709, 710, 726, 752, 773, 781, 796, 819, 828, 843, 867, 870, 875, 885, 901, 956, 985, 1003, 1027, 1085, 1108, 1114, 1125, 1164, 1179, 1185, 1199, 1217, 1246, 1260, 1265, 1286, 1288, 1292, 1296, 1310, 1328, 1347, 1364, 1378, 1388, 1412, 1455, 1459, 1463, 1463, 1466, 1470, 1480, 1482, 1488, 1495, 1511, 1525, 1553, 2914, 2944, 3016, 3024, 3027, 3029, 3029, 3039, 3043, 3089, 3093, 3100, 3106, 3108, 3112, 3117, 3120, 3132, 3524, 3687
Zero-point energy: 8.418 eV
Entropy at 298.15 K (vibrations below 60 cm^-1 counted as 60): 566.3 J/(mol K)
Rotational constants (GHz): 0.665, 0.288, 0.219

C[Si](C)(C)[C@H]1S[C@@H]2NCCC[C@H]2c2n[nH]nc21, C11H20N4SSi

37
C11H20N4SSi
C -0.778 -2.319 -0.559
Si 0.607 -1.806 -1.702
C 2.038 -2.989 -1.526
C 0.010 -1.788 -3.468
C 1.219 -0.051 -1.291
S -0.059 1.225 -1.591
C -0.860 1.217 0.040
N -2.035 2.059 -0.056
C -2.797 2.047 1.193
C -1.943 2.592 2.326
C -0.657 1.784 2.461
C 0.073 1.753 1.121
C 1.302 0.908 1.130
N 2.121 0.778 2.175
N 3.053 -0.045 1.726
N 2.921 -0.473 0.480
C 1.801 0.129 0.071
H -1.676 -1.720 -0.716
H -1.039 -3.362 -0.750
H -0.487 -2.238 0.490
H 1.725 -4.003 -1.784
H 2.859 -2.714 -2.190
H 2.428 -2.995 -0.509
H -0.314 -2.785 -3.771
H -0.828 -1.103 -3.594
H 0.804 -1.478 -4.150
H 1.993 0.176 -2.030
H -1.107 0.175 0.291
H -2.615 1.736 -0.820
H -3.126 1.029 1.455
H -3.686 2.659 1.052
H -2.510 2.565 3.257
H -1.700 3.635 2.114
H -0.004 2.199 3.228
H -0.891 0.758 2.763
H 0.333 2.776 0.834
H 3.824 -0.331 2.301

Harmonic vibrations (cm^-1): 24, 43, 78, 97, 130, 141, 144, 155, 176, 187, 204, 211, 222, 225, 244, 253, 314, 327, 362, 373, 386, 431, 467, 485, 498, 530, 594, 647, 680, 700, 702, 709, 719, 754, 775, 781, 793, 820, 824, 836, 863, 868, 871, 887, 901, 957, 985, 1002, 1026, 1086, 1112, 1124, 1131, 1164, 1174, 1184, 1200, 1203, 1237, 1258, 1268, 1284, 1288, 1294, 1295, 1312, 1328, 1352, 1366, 1378, 1389, 1413, 1454, 1459, 1460, 1465, 1467, 1471, 1478, 1482, 1488, 1495, 1511, 1528, 1553, 2943, 2966, 3023, 3024, 3028, 3029, 3035, 3040, 3043, 3090, 3093, 3100, 3105, 3107, 3109, 3114, 3123, 3126, 3520, 3685
Zero-point energy: 8.422 eV
Entropy at 298.15 K (vibrations below 60 cm^-1 counted as 60): 563.9 J/(mol K)
Rotational constants (GHz): 0.560, 0.332, 0.248